Acidities (computed, isolated molecules, 298.15 K, ±2 kJ/mol)

**O=C1C=CC(=O)C(CCO)=C1**

ion formed: atom | deprotonation enthalpy (kJ/mol)
O=C1C=CC(=O)C(CC[O-])=C1: O | 1515

**C=CC(SC#N)S(C)(=O)=O**

C=C[C-](SC#N)S(C)(=O)=O: C | 1369
C=CC(SC#N)S([CH2-])(=O)=O: C | 1455

**CC(=O)N1CCC(C2CC2)CC1**

[CH2-]C(=O)N1CCC(C2CC2)CC1: C | 1570

**CCOc1cnnc(C#N)c1S(=O)(=O)C1CCCCCCC1**

CCOc1cnnc(C#N)c1S(=O)(=O)[C-]1CCCCCCC1: C | 1457

**N#Cc1cc(CO)[nH]n1**

N#Cc1cc(CO)[n-]n1: N | 1376
N#Cc1cc(C[O-])[nH]n1: O | 1455

**CC(=O)OCCCCOS(C)(=O)=O**

[CH2-]C(=O)OCCCCOS(C)(=O)=O: C | 1488
[CH2-]S(=O)(=O)OCCCCOC(C)=O: C | 1505

**C#CC1CC(=O)N(C(N)=O)C1**

C#CC1[CH-]C(=O)N(C(N)=O)C1: C | 1484
C#CC1CC(=O)N(C([NH-])=O)C1: N | 1494
[C-]#CC1CC(=O)N(C(N)=O)C1: C | 1541

**CC(C=O)CN**

C[C-](C=O)CN: C | 1511
CC(C=O)C[NH-]: N | 1618

**OCc1nc(O)c[nH]1**

OCc1nc(O)c[n-]1: N | 1432
[O-]c1c[nH]c(CO)n1: O | 1479
[O-]Cc1nc(O)c[nH]1: O | 1501

**CCc1ccc(NCc2cc3ccccc3cn2)cc1F**

CCc1ccc([N-]Cc2cc3ccccc3cn2)cc1F: N | 1489